Conformers, computed (isolated molecules, atoms numbered as in the SMILES, hydrogens last, machine-learned potential, ±0.1 kcal/mol):

CO[C@@]1(C#C[P@@](C)CS(=O)(=O)Nc2nnn[nH]2)CS[C@@H](C(N)=O)S1:

| conformer | shape | relative energy (kcal/mol) |
| --- | --- | --- |
| 1 | C1-O2-C3-C4 57°; C5-P6-C8-S9 -46°; P6-C8-S9-O10 -44°; C8-S9-N12-C13 63°; S9-N12-C13-N14 -136°; hydrogen bond N17-H···O11 2.26 Å | 0.00 |
| 2 | C1-O2-C3-C4 57°; C5-P6-C8-S9 -15°; P6-C8-S9-O10 -163°; C8-S9-N12-C13 -76°; S9-N12-C13-N14 146°; hydrogen bond N17-H···O10 2.19 Å | 2.33 |
| 3 | C1-O2-C3-C4 -69°; C5-P6-C8-S9 72°; P6-C8-S9-O10 37°; C8-S9-N12-C13 -71°; S9-N12-C13-N14 146°; hydrogen bond N17-H···O11 2.17 Å; hydrogen bond N22-H···O2 2.03 Å | 2.71 |
| 4 | C1-O2-C3-C4 162°; C5-P6-C8-S9 65°; P6-C8-S9-O10 165°; C8-S9-N12-C13 -66°; S9-N12-C13-N14 146°; hydrogen bond N12-H···O2 2.00 Å; hydrogen bond N17-H···O10 2.18 Å | 3.23 |
| 5 | C1-O2-C3-C4 59°; C5-P6-C8-S9 145°; P6-C8-S9-O10 -62°; C8-S9-N12-C13 70°; S9-N12-C13-N14 -140°; hydrogen bond N17-H···O11 2.23 Å | 4.97 |

CO[C@@]1(C#C[P@@](C)CS(=O)(=O)Nc2nnn[nH]2)CS[C@H](C(N)=O)S1:

| conformer | shape | relative energy (kcal/mol) |
| --- | --- | --- |
| 1 | C1-O2-C3-C4 -176°; C5-P6-C8-S9 -69°; P6-C8-S9-O10 59°; C8-S9-N12-C13 -66°; S9-N12-C13-N14 142°; hydrogen bond N17-H···O23 1.76 Å; hydrogen bond N22-H···N16 2.11 Å | 0.00 |
| 2 | C1-O2-C3-C4 57°; C5-P6-C8-S9 -54°; P6-C8-S9-O10 -37°; C8-S9-N12-C13 105°; S9-N12-C13-N14 171°; hydrogen bond N12-H···O23 1.82 Å; hydrogen bond N17-H···O11 2.08 Å | 0.08 |
| 3 | C1-O2-C3-C4 -176°; C5-P6-C8-S9 79°; P6-C8-S9-O10 158°; C8-S9-N12-C13 -64°; S9-N12-C13-N14 22°; hydrogen bond N12-H···O23 1.81 Å | 3.73 |
| 4 | C1-O2-C3-C4 -55°; C5-P6-C8-S9 164°; P6-C8-S9-O10 180°; C8-S9-N12-C13 -113°; S9-N12-C13-N14 -113°; hydrogen bond N17-H···O23 1.81 Å | 5.24 |
| 5 | C1-O2-C3-C4 52°; C5-P6-C8-S9 82°; P6-C8-S9-O10 -177°; C8-S9-N12-C13 -75°; S9-N12-C13-N14 155°; hydrogen bond N17-H···O10 2.16 Å | 6.56 |

CO[C@@]1(C#C[P@](C)CS(=O)(=O)Nc2nnn[nH]2)CS[C@@H](C(N)=O)S1:

| conformer | shape | relative energy (kcal/mol) |
| --- | --- | --- |
| 1 | C1-O2-C3-C4 58°; C5-P6-C8-S9 -67°; P6-C8-S9-O10 -34°; C8-S9-N12-C13 64°; S9-N12-C13-N14 -135°; hydrogen bond N17-H···O11 2.26 Å | 0.00 |
| 2 | C1-O2-C3-C4 58°; C5-P6-C8-S9 -92°; P6-C8-S9-O10 -47°; C8-S9-N12-C13 -81°; S9-N12-C13-N14 163°; hydrogen bond N17-H···O10 2.19 Å | 0.10 |
| 3 | C1-O2-C3-C4 58°; C5-P6-C8-S9 50°; P6-C8-S9-O10 173°; C8-S9-N12-C13 132°; S9-N12-C13-N14 170°; hydrogen bond N17-H···O11 2.12 Å | 1.36 |
| 4 | C1-O2-C3-C4 -75°; C5-P6-C8-S9 54°; P6-C8-S9-O10 41°; C8-S9-N12-C13 127°; S9-N12-C13-N14 156°; hydrogen bond N17-H···O10 2.13 Å; hydrogen bond N22-H···N14 2.29 Å | 2.66 |
| 5 | C1-O2-C3-C4 -69°; C5-P6-C8-S9 55°; P6-C8-S9-O10 -70°; C8-S9-N12-C13 -68°; S9-N12-C13-N14 141°; hydrogen bond N17-H···O11 2.25 Å; hydrogen bond N22-H···O2 2.03 Å | 4.52 |

CO[C@@]1(C#C[P@](C)CS(=O)(=O)Nc2nnn[nH]2)CS[C@H](C(N)=O)S1:

| conformer | shape | relative energy (kcal/mol) |
| --- | --- | --- |
| 1 | C1-O2-C3-C4 58°; C5-P6-C8-S9 75°; P6-C8-S9-O10 57°; C8-S9-N12-C13 157°; S9-N12-C13-N14 146°; hydrogen bond N12-H···O23 1.77 Å; hydrogen bond N17-H···O10 2.13 Å | 0.00 |
| 2 | C1-O2-C3-C4 57°; C5-P6-C8-S9 -97°; P6-C8-S9-O10 163°; C8-S9-N12-C13 87°; S9-N12-C13-N14 -164°; hydrogen bond N17-H···O10 2.13 Å; hydrogen bond N22-H···N15 2.24 Å | 0.46 |
| 3 | C1-O2-C3-C4 56°; C5-P6-C8-S9 62°; P6-C8-S9-O10 51°; C8-S9-N12-C13 103°; S9-N12-C13-N14 -171°; hydrogen bond N17-H···O10 2.12 Å; hydrogen bond N22-H···N15 2.14 Å | 1.89 |
| 4 | C1-O2-C3-C4 58°; C5-P6-C8-S9 -151°; P6-C8-S9-O10 -164°; C8-S9-N12-C13 -72°; S9-N12-C13-N14 146°; hydrogen bond N17-H···O10 2.20 Å | 7.30 |